Isomers (calculated, gas phase, 298.15 K, ±0.01 eV)

C4H7BO4

isomer	relative enthalpy (eV)
O=C(O)[C@H]1C[C@H]1B(O)O	0.000
O=C(O)[C@H]1C[C@@H]1B(O)O	0.072

C9H10O4

isomer	relative enthalpy (eV)
O=C[C@H](O)[C@H](O)Oc1ccccc1	0.000
O=C[C@H](O)[C@@H](O)Oc1ccccc1	0.036

C19H35NS

isomer	relative enthalpy (eV)
CC(C)[C@H]1CC[C@H]2[C@H]3CCCCN[C@H]3CC[C@@H](C)[C@@H]2SC1	0.154
CC(C)[C@H]1CC[C@H]2[C@@H]3CCCCN[C@H]3CC[C@H](C)[C@H]2SC1	0.000
CC(C)[C@H]1CC[C@H]2[C@H]3CCCCN[C@@H]3CC[C@@H](C)[C@@H]2SC1	0.176
CC(C)[C@H]1CC[C@H]2[C@@H]3CCCCN[C@H]3CC[C@@H](C)[C@@H]2SC1	0.101

C10H18BrNO

isomer	relative enthalpy (eV)
C=C[C@H]1CCCC[C@](Br)(NO)CC1	0.031
C=C[C@H]1CCCC[C@@](Br)(NO)CC1	0.000

C7H8FN3O

isomer	relative enthalpy (eV)
NN/C(=N\O)c1ccc(F)cc1	0.000
NN/C(=N/O)c1ccc(F)cc1	0.043

C4H6O3S

isomer	relative enthalpy (eV)
O=C(S)/C=C\C(O)O	0.049
O=C(S)/C=C/C(O)O	0.000